Distorted molecules: calculated positions (nm), relaxed positions (nm), forces (kJ/mol/nm, ±9) and work on the way back, half of force times distance (kJ/mol); atoms in the order of the SMILES, hydrogens last

**O=[N+]([O-])c1ccc(-c2ccco2)cc1**

atom x y z x0 y0 z0 Fx Fy Fz work
O1 -0.3344 0.3338 -0.0632 -0.3401 0.3229 -0.0595 -1363 984 1403 1.1
N2 -0.2450 0.2930 -0.1297 -0.2498 0.2877 -0.1340 -8 535 -4318 7.9
O3 -0.2265 0.3225 -0.2524 -0.2300 0.3332 -0.2458 -499 302 1847 8.6
C4 -0.1621 0.1926 -0.0838 -0.1589 0.1834 -0.0859 4265 -652 -4358 14.4
C5 -0.1720 0.1330 0.0293 -0.1796 0.1294 0.0402 -4086 -2476 7476 60.7
C6 -0.1056 0.0241 0.0825 -0.0934 0.0308 0.0851 1645 566 444 12.5
C7 0.0117 -0.0211 0.0029 0.0125 -0.0135 0.0050 -5754 786 6112 7.1
C8 0.0974 -0.1102 0.0479 0.1022 -0.1171 0.0534 3623 -6625 4655 44.4
C9 0.1111 -0.1861 0.1713 0.1096 -0.1872 0.1701 5184 -440 -9559 2.1
C10 0.2148 -0.2779 0.1666 0.2208 -0.2757 0.1573 -525 7273 -10231 54.0
C11 0.2786 -0.2393 0.0241 0.2726 -0.2529 0.0341 -9540 2610 7570 48.7
O12 0.1860 -0.1575 -0.0411 0.2019 -0.1568 -0.0306 3146 -1035 846 29.1
C13 0.0312 0.0271 -0.1106 0.0308 0.0432 -0.1216 -2256 8564 -9262 120.3
C14 -0.0585 0.1468 -0.1616 -0.0550 0.1419 -0.1676 1226 -2269 980 4.8
H15 -0.2633 0.1679 0.0815 -0.2617 0.1648 0.1006 709 -291 492 5.7
H16 -0.1204 -0.0029 0.1947 -0.1085 -0.0121 0.1831 159 176 -2371 13.9
H17 0.0638 -0.1747 0.2462 0.0441 -0.1771 0.2549 -6394 1741 9024 100.1
H18 0.2600 -0.3422 0.2182 0.2570 -0.3464 0.2297 2916 -4617 4500 31.2
H19 0.3474 -0.2906 -0.0117 0.3554 -0.2947 -0.0200 5693 -3759 -4269 48.2
H20 0.1113 0.0229 -0.1795 0.1125 0.0096 -0.1836 815 -1009 -38 7.3
H21 -0.0550 0.2016 -0.2527 -0.0424 0.1867 -0.2649 1045 -365 -940 15.0

Sum of the work: 637.1 kJ/mol. Energy above the relaxed shape: 638.7 kJ/mol

**N#CC/C=C\C(=O)OCCO**

atom x y z x0 y0 z0 Fx Fy Fz work
N1 -0.2473 -0.0855 -0.0027 -0.2550 -0.0799 0.0019 2628 6934 3170 16.6
C2 -0.2075 0.0220 0.0496 -0.2062 0.0118 0.0525 -4134 -9157 -3951 38.3
C3 -0.1562 0.1312 0.1170 -0.1421 0.1263 0.1169 3153 1010 2559 19.6
C4 -0.0904 0.2238 0.0261 -0.0936 0.2296 0.0177 -2658 5338 -1793 27.3
C5 0.0110 0.2344 -0.0560 0.0141 0.2219 -0.0610 -2123 -14209 8838 63.4
C6 0.1077 0.1074 -0.0719 0.1101 0.1096 -0.0732 4135 11486 -5794 21.4
O7 0.2116 0.1539 -0.1459 0.2145 0.1195 -0.1326 -3728 -4188 3339 88.8
O8 0.0759 0.0062 -0.0137 0.0678 -0.0026 -0.0134 -3937 -1007 3290 20.9
C9 0.1410 -0.1055 -0.0161 0.1522 -0.1183 -0.0304 6876 -6549 -4884 115.3
C10 0.0685 -0.2392 0.0074 0.0708 -0.2393 0.0083 2003 579 -2956 0.9
O11 -0.0228 -0.2916 -0.0837 -0.0301 -0.2688 -0.0853 -3709 4876 1216 68.2
H12 -0.0635 0.0951 0.1678 -0.0593 0.0876 0.1761 -907 -446 501 1.8
H13 -0.2145 0.1875 0.1934 -0.2140 0.1716 0.1848 -60 -851 -821 10.3
H14 -0.1528 0.3165 0.0145 -0.1527 0.3201 0.0122 386 -549 388 -1.4
H15 0.0419 0.2911 -0.1139 0.0390 0.3056 -0.1246 3972 9922 -8662 112.5
H16 0.2458 -0.1077 0.0384 0.2402 -0.1072 0.0329 -2238 369 -386 7.4
H17 0.1799 -0.1249 -0.1289 0.1832 -0.1242 -0.1345 -559 858 1998 -6.2
H18 0.1365 -0.3168 0.0147 0.1378 -0.3251 0.0111 2331 -950 -227 5.9
H19 0.0517 -0.2263 0.1021 0.0296 -0.2258 0.1088 -3204 -15 5532 53.9
H20 -0.0983 -0.2116 -0.0672 -0.1063 -0.2125 -0.0680 1774 -3448 -1358 -5.0

Sum of the work: 659.9 kJ/mol. Energy above the relaxed shape: 648.7 kJ/mol